Computed reaction thermochemistry (isolated molecules, 298.15 K, ±0.03 eV)

{"reaction": "CCOC1CCCSC1 + hydrogen peroxide, OO → CCOC1CCCS(=O)C1 + water, O", "type": "oxidation of the sulfur atom with hydrogen peroxide", "delta_h_ev": -2.252}
{"reaction": "CCOC1CCCSC1 + chlorine, ClCl → CC(Cl)OC1CCCSC1 + hydrogen chloride, Cl", "type": "chlorination of a saturated carbon", "delta_h_ev": -1.519}
{"reaction": "CCOC1CCCc2cnoc2C1 + chlorine, ClCl → CC(Cl)OC1CCCc2cnoc2C1 + hydrogen chloride, Cl", "type": "chlorination of a saturated carbon", "delta_h_ev": -1.513}
{"reaction": "CCOC1CCCc2cnoc2C1 + methane, C → ethane, CC + COC1CCCc2cnoc2C1", "type": "exchange of groups with methane", "delta_h_ev": 0.256}